# Acidities of CCc1ccc2cc(C(=O)O)oc2c1 (computed, gas phase, 298.15 K, machine-learned potential, ±2 kJ/mol)

| ion formed | atom | deprotonation enthalpy (kJ/mol) |
| --- | --- | --- |
| CCc1ccc2cc(C(=O)[O-])oc2c1 | O | 1404 |